## Isomers, calculated (isolated molecules, 298.15 K, ±1 kJ/mol)

### C8H17NOSi

{"isomer": "C/N=C(\\C[Si](C)(C)C)C(C)=O", "enthalpy_above_the_lowest_of_these_kj_per_mol": 0}
{"isomer": "C/N=C(/C[Si](C)(C)C)C(C)=O", "enthalpy_above_the_lowest_of_these_kj_per_mol": 23}

### C7H13NS

{"isomer": "C1CC[C@H]2SC[C@H]2NC1", "enthalpy_above_the_lowest_of_these_kj_per_mol": 0}
{"isomer": "C1CC[C@H]2SC[C@@H]2NC1", "enthalpy_above_the_lowest_of_these_kj_per_mol": 6}

### C9H12O

{"isomer": "C=C/C=C/C=C/CC(C)=O", "enthalpy_above_the_lowest_of_these_kj_per_mol": 0}
{"isomer": "C=C/C=C/C=C\\CC(C)=O", "enthalpy_above_the_lowest_of_these_kj_per_mol": 4}
{"isomer": "C=C/C=C\\C=C\\CC(C)=O", "enthalpy_above_the_lowest_of_these_kj_per_mol": 6}
{"isomer": "C=C/C=C\\C=C/CC(C)=O", "enthalpy_above_the_lowest_of_these_kj_per_mol": 10}

### C15H11NO

{"isomer": "C=C/C=C(/C(=O)C#CC)c1ccc(C#N)cc1", "enthalpy_above_the_lowest_of_these_kj_per_mol": 0}
{"isomer": "C=C/C=C(\\C(=O)C#CC)c1ccc(C#N)cc1", "enthalpy_above_the_lowest_of_these_kj_per_mol": 11}

### C12H13F3OSi

{"isomer": "C=C[C@H](O/C=C/[SiH3])c1ccc(C(F)(F)F)cc1", "enthalpy_above_the_lowest_of_these_kj_per_mol": 0}
{"isomer": "C=C[C@H](O/C=C\\[SiH3])c1ccc(C(F)(F)F)cc1", "enthalpy_above_the_lowest_of_these_kj_per_mol": 6}

### C6H11NO2Si

{"isomer": "C=C(CO/C=C/[SiH3])C(N)=O", "enthalpy_above_the_lowest_of_these_kj_per_mol": 0}
{"isomer": "C=C(CO/C=C\\[SiH3])C(N)=O", "enthalpy_above_the_lowest_of_these_kj_per_mol": 4}

### C17H26N2O3

{"isomer": "CC(=O)[C@H](Cc1ncoc1CCO)[C@H]1NCC[C@H]2CCC[C@H]21", "enthalpy_above_the_lowest_of_these_kj_per_mol": 0}
{"isomer": "CC(=O)[C@H](Cc1ncoc1CCO)[C@H]1NCC[C@H]2CCC[C@@H]21", "enthalpy_above_the_lowest_of_these_kj_per_mol": 7}
{"isomer": "CC(=O)[C@H](Cc1ncoc1CCO)[C@H]1NCC[C@@H]2CCC[C@@H]21", "enthalpy_above_the_lowest_of_these_kj_per_mol": 10}
{"isomer": "CC(=O)[C@H](Cc1ncoc1CCO)[C@H]1NCC[C@@H]2CCC[C@H]21", "enthalpy_above_the_lowest_of_these_kj_per_mol": 13}

### C12H22N4O2

{"isomer": "O=C[C@H]1CNCCC[C@H]1NC(=O)N1CCCNC1", "enthalpy_above_the_lowest_of_these_kj_per_mol": 0}
{"isomer": "O=C[C@H]1CNCCC[C@@H]1NC(=O)N1CCCNC1", "enthalpy_above_the_lowest_of_these_kj_per_mol": 15}